## Computed heats of reaction (gas phase, 298.15 K, machine-learned potential, ±3 kJ/mol)

reaction	reaction enthalpy (kJ/mol)	Gibbs energy of reaction (kJ/mol)
CC(=O)c1nc(C2CC2)cs1 + methylamine (CN) ⇌ CN=C(C)c1nc(C2CC2)cs1 + water (O)	-9.4	-4.7
CC(=O)c1nc(C2CC2)cs1 + methanol (CO) ⇌ COC(C)(O)c1nc(C2CC2)cs1	-33.3	24.3
CC(=O)c1nc(C2CC2)cs1 + hydrogen ([H][H]) ⇌ CC(=O)c1nc(C(C)C)cs1	-160.0	-126.8
CC(=O)c1nc(C2CC2)cs1 + methane (C) ⇌ acetaldehyde (CC=O) + Cc1nc(C2CC2)cs1	40.7	29.8
CC(=O)c1nc(C2CC2)cs1 + hydrogen ([H][H]) ⇌ CC(O)c1nc(C2CC2)cs1	-62.3	-23.1
CC(=O)c1nc(C2CC2)cs1 + chlorine (ClCl) ⇌ CC(=O)c1nc(C2(Cl)CC2)cs1 + hydrogen chloride (Cl)	-114.1	-110.7
CC(=O)c1nc(C2CC2)cs1 + chlorine (ClCl) ⇌ CC(=O)c1nc(C2CC2)c(Cl)s1 + hydrogen chloride (Cl)	-112.3	-110.4
CC(=O)c1nc(C2CC2)cs1 + hydrogen cyanide (C#N) ⇌ CC(O)(C#N)c1nc(C2CC2)cs1	-37.8	12.6